Conformers, calculated (gas phase, atoms numbered as in the SMILES, hydrogens last, machine-learned potential, ±0.004 eV)

CCNC[C@H]1C[C@]1([C@@H](C)OCC)[C@H](C)CCCc1nnno1

| conformer | shape | ΔE (eV) |
| --- | --- | --- |
| 1 | C1-C2-N3-C4 -165°; C2-N3-C4-C5 -71°; N3-C4-C5-C6 -159°; C6-C7-C8-C9 149°; C7-C8-O10-C11 65° | 0.000 |
| 2 | C1-C2-N3-C4 177°; C2-N3-C4-C5 -173°; N3-C4-C5-C6 -152°; C6-C7-C8-C9 158°; C7-C8-O10-C11 122° | 0.071 |
| 3 | C1-C2-N3-C4 -71°; C2-N3-C4-C5 -82°; N3-C4-C5-C6 -170°; C6-C7-C8-C9 -27°; C7-C8-O10-C11 76° | 0.112 |
| 4 | C1-C2-N3-C4 -177°; C2-N3-C4-C5 -60°; N3-C4-C5-C6 89°; C6-C7-C8-C9 147°; C7-C8-O10-C11 65° | 0.115 |
| 5 | C1-C2-N3-C4 177°; C2-N3-C4-C5 63°; N3-C4-C5-C6 77°; C6-C7-C8-C9 -5°; C7-C8-O10-C11 153° | 0.198 |

CCNC[C@H]1C[C@H]2[C@H](C[C@@H]1N)[C@@H](OC)C[C@H](S)[C@@]2(O)S

| conformer | shape | ΔE (eV) |
| --- | --- | --- |
| 1 | C1-C2-N3-C4 -177°; C2-N3-C4-C5 173°; N3-C4-C5-C6 166°; C9-C10-N11-H37 50°; C8-C12-O13-C14 -162°; hydrogen bond N3-H···N11 2.20 Å | 0.000 |
| 2 | C1-C2-N3-C4 -66°; C2-N3-C4-C5 176°; N3-C4-C5-C6 165°; C9-C10-N11-H37 52°; C8-C12-O13-C14 -162°; hydrogen bond N3-H···N11 2.21 Å | 0.015 |
| 3 | C1-C2-N3-C4 -175°; C2-N3-C4-C5 -173°; N3-C4-C5-C6 -55°; C9-C10-N11-H37 -179°; C8-C12-O13-C14 -156° | 0.051 |
| 4 | C1-C2-N3-C4 81°; C2-N3-C4-C5 -169°; N3-C4-C5-C6 -174°; C9-C10-N11-H37 -160°; C8-C12-O13-C14 69° | 0.190 |
| 5 | C1-C2-N3-C4 177°; C2-N3-C4-C5 178°; N3-C4-C5-C6 -66°; C9-C10-N11-H37 -63°; C8-C12-O13-C14 -168° | 0.213 |

CCNC[C@H]1COCC[C@H]1[C@H](O)c1cccc2c(NO)cccc12

| conformer | shape | ΔE (eV) |
| --- | --- | --- |
| 1 | C1-C2-N3-C4 -165°; C2-N3-C4-C5 -74°; N3-C4-C5-C6 166°; C9-C10-C11-O12 -57°; C10-C11-O12-H42 -170°; C4 on C5 axial; C11 on C10 equatorial | 0.000 |
| 2 | C1-C2-N3-C4 -68°; C2-N3-C4-C5 175°; N3-C4-C5-C6 -75°; C9-C10-C11-O12 50°; C10-C11-O12-H42 26°; C4 on C5 axial; C11 on C10 equatorial; hydrogen bond O12-H···N3 1.85 Å | 0.031 |
| 3 | C1-C2-N3-C4 65°; C2-N3-C4-C5 54°; N3-C4-C5-C6 53°; C9-C10-C11-O12 -60°; C10-C11-O12-H42 -173°; C4 on C5 axial; C11 on C10 equatorial | 0.053 |
| 4 | C1-C2-N3-C4 173°; C2-N3-C4-C5 57°; N3-C4-C5-C6 58°; C9-C10-C11-O12 -60°; C10-C11-O12-H42 -174°; C4 on C5 axial; C11 on C10 equatorial | 0.076 |
| 5 | C1-C2-N3-C4 175°; C2-N3-C4-C5 171°; N3-C4-C5-C6 55°; C9-C10-C11-O12 -58°; C10-C11-O12-H42 -175°; C4 on C5 axial; C11 on C10 equatorial | 0.151 |